## Calculated enthalpies of isomers (gas phase, 298.15 K)

### C12H16S (±1 kJ/mol)

| isomer | enthalpy above the lowest of these (kJ/mol) |
| --- | --- |
| CCc1cccc(/C=C\CSC)c1 | 7.7 |
| CCc1cccc(/C=C/CSC)c1 | 0.0 |

### C5H3F3N2O2 (±2 kJ/mol)

| isomer | enthalpy above the lowest of these (kJ/mol) |
| --- | --- |
| O=[N+]([O-])c1ccc(C(F)(F)F)[nH]1 | 377.9 |
| Oc1ccnc(OC(F)(F)F)n1 | 64.8 |
| O=c1cc(C(F)(F)F)[nH]c(=O)[nH]1 | 0.0 |

### C16H29N5O2Si (±1.4 kJ/mol)

| isomer | enthalpy above the lowest of these (kJ/mol) |
| --- | --- |
| CN[C@@](OC)(c1ccccn1)[C@H]1C[C@H]([Si](C)(C)CNN)CN1C=O | 9.5 |
| CN[C@@](OC)(c1ccccn1)[C@H]1C[C@@H]([Si](C)(C)CNN)CN1C=O | 1.8 |
| CN[C@@](OC)(c1ccccn1)[C@@H]1C[C@@H]([Si](C)(C)CNN)CN1C=O | 0.0 |

### C11H11NO2S2 (±1.1 kJ/mol)

| isomer | enthalpy above the lowest of these (kJ/mol) |
| --- | --- |
| C=C[C@@H](S)S/C=C\c1ccc([N+](=O)[O-])cc1 | 2.0 |
| C=C[C@@H](S)S/C=C/c1ccc([N+](=O)[O-])cc1 | 0.0 |

### C16H28OS2 (±3 kJ/mol)

| isomer | enthalpy above the lowest of these (kJ/mol) |
| --- | --- |
| CS[C@@H]1CC[C@@H](SCC2CCC2)[C@H]2CCCC[C@@H]2O1 | 71.2 |
| S[C@@H]1CCC[C@@H]1CCC[C@@H]1CCCC[C@@H]2OCS[C@@H]12 | 0.0 |

### C8H15NO (±0.8 kJ/mol)

| isomer | enthalpy above the lowest of these (kJ/mol) |
| --- | --- |
| C1CNC[C@@H]2OCC[C@H]2C1 | 5.1 |
| C1CNC[C@@H]2OCC[C@@H]2C1 | 0.0 |

### C15H20O2 (±1.1 kJ/mol)

| isomer | enthalpy above the lowest of these (kJ/mol) |
| --- | --- |
| COc1ccc([C@H]2CC[C@@H](C(C)=O)CC2)cc1 | 1.9 |
| COc1ccc([C@H]2CC[C@H](C(C)=O)CC2)cc1 | 0.0 |

### C9H11NS (±0.9 kJ/mol)

| isomer | enthalpy above the lowest of these (kJ/mol) |
| --- | --- |
| Cc1ccc([C@@H]2N[C@@H]2S)cc1 | 7.2 |
| Cc1ccc([C@@H]2N[C@H]2S)cc1 | 0.0 |